Conformers (computed, gas phase, atoms numbered as in the SMILES, hydrogens last, ±0.4 kJ/mol)

CC#CCC(=O)[Si](C)(C)C

conformer: shape, ΔE (kJ/mol)
1: C3-C4-C5-O6 129°; C4-C5-Si7-C8 92°, 0.0
2: C3-C4-C5-O6 -130°; C4-C5-Si7-C8 148°, 0.1
3: C3-C4-C5-O6 116°; C4-C5-Si7-C8 45°, 5.1
4: C3-C4-C5-O6 3°; C4-C5-Si7-C8 83°, 8.7

CC#CCC(=O)c1ccc([N+](=O)[O-])cc1

1: C3-C4-C5-O6 116°; C4-C5-C7-C8 -5°; C9-C10-N11-O12 179°, 0.0
2: C3-C4-C5-O6 117°; C4-C5-C7-C8 174°; C9-C10-N11-O12 1°, 0.1
3: C3-C4-C5-O6 -117°; C4-C5-C7-C8 7°; C9-C10-N11-O12 -179°, 0.2
4: C3-C4-C5-O6 0°; C4-C5-C7-C8 0°; C9-C10-N11-O12 0°, 5.4

CC(=O)C(=O)CC1CC1

1: C1-C2-C4-O5 8°; C2-C4-C6-C7 88°; C4-C6-C7-C8 -153°, 0.0
2: C1-C2-C4-O5 4°; C2-C4-C6-C7 73°; C4-C6-C7-C8 75°, 0.6
3: C1-C2-C4-O5 1°; C2-C4-C6-C7 -175°; C4-C6-C7-C8 157°, 0.8

CC(=O)C(=O)CCC(=O)O

1: C1-C2-C4-O5 10°; C2-C4-C6-C7 163°; C4-C6-C7-C8 -66°; C6-C7-C8-O9 -5°; C7-C8-O10-H18 180°, 0.0
2: C1-C2-C4-O5 -26°; C2-C4-C6-C7 -42°; C4-C6-C7-C8 -46°; C6-C7-C8-O9 24°; C7-C8-O10-H18 -177°, 2.5
3: C1-C2-C4-O5 0°; C2-C4-C6-C7 180°; C4-C6-C7-C8 180°; C6-C7-C8-O9 0°; C7-C8-O10-H18 -180°, 5.5
4: C1-C2-C4-O5 -1°; C2-C4-C6-C7 -179°; C4-C6-C7-C8 178°; C6-C7-C8-O9 -97°; C7-C8-O10-H18 -178°, 9.6
5: C1-C2-C4-O5 -4°; C2-C4-C6-C7 77°; C4-C6-C7-C8 180°; C6-C7-C8-O9 2°; C7-C8-O10-H18 -180°, 9.8

CC(=O)C(=O)COc1ccccc1

1: C1-C2-C4-O5 -1°; C2-C4-C6-O7 -179°; C4-C6-O7-C8 -76°; C6-O7-C8-C9 0°, 0.0
2: C1-C2-C4-O5 0°; C2-C4-C6-O7 180°; C4-C6-O7-C8 -180°; C6-O7-C8-C9 180°, 0.5
3: C1-C2-C4-O5 46°; C2-C4-C6-O7 42°; C4-C6-O7-C8 65°; C6-O7-C8-C9 -173°, 2.0

CC(=O)C(=O)Cc1ccc(N)cc1

1: C1-C2-C4-O5 16°; C2-C4-C6-C7 75°; C4-C6-C7-C8 -100°; C9-C10-N11-H21 -157°, 0.0
2: C1-C2-C4-O5 13°; C2-C4-C6-C7 78°; C4-C6-C7-C8 80°; C9-C10-N11-H21 157°, 0.0
3: C1-C2-C4-O5 14°; C2-C4-C6-C7 78°; C4-C6-C7-C8 78°; C9-C10-N11-H21 -27°, 0.0